# Computed enthalpies of isomers of C12H16 (gas phase, 298.15 K, ±0.2 kcal/mol)

isomer	relative enthalpy (kcal/mol)
C#C[C@H]1C=CCC[C@H]1C1CCC1	0.0
C#C[C@H]1C=CCC[C@@H]1C1CCC1	0.4